# Computed bonds broken and formed (gas phase, 298.15 K, bond dissociation enthalpies in kcal/mol, ±0.6 kcal/mol)

O=[N+]([O-])C=C(O)COc1ccccc1 + chlorine (ClCl) -> hydrogen chloride (Cl) + O=[N+]([O-])C=C(O)C(Cl)Oc1ccccc1: ΔH -28.0 kcal/mol
  broken: H-C in O=[N+]([O-])C=C(O)COc1ccccc1 84.9, Cl-Cl in chlorine (ClCl) 57.8
  formed: H-Cl in hydrogen chloride (Cl) 103.0, C-Cl in O=[N+]([O-])C=C(O)C(Cl)Oc1ccccc1 67.7

CC(=N)c1ccc(F)cc1 + ammonia (N) -> NF + CC(=N)c1ccccc1: ΔH 51.5 kcal/mol
  broken: F-C in CC(=N)c1ccc(F)cc1 126.8, N-H in ammonia (N) 107.2
  formed: F-N in NF 69.7, C-H in CC(=N)c1ccccc1 112.8